Computed vibrations (isolated molecules, harmonic):

C1CC[C@@H]2CC[C@H]3CCNC[C@]23CC1, C13H23N

Frequencies (harmonic, cm-1): 120, 134, 175, 190, 202, 253, 298, 316, 339, 346, 369, 422, 436, 453, 482, 506, 526, 549, 591, 601, 671, 768, 782, 795, 855, 874, 877, 892, 904, 920, 941, 952, 963, 982, 999, 1018, 1041, 1059, 1073, 1091, 1102, 1113, 1124, 1140, 1153, 1169, 1185, 1191, 1209, 1223, 1236, 1247, 1251, 1272, 1292, 1302, 1310, 1316, 1319, 1343, 1347, 1354, 1371, 1374, 1383, 1385, 1393, 1410, 1415, 1420, 1447, 1485, 1490, 1492, 1493, 1499, 1500, 1503, 1508, 1512, 1516, 1524, 2929, 2936, 2954, 3017, 3019, 3021, 3023, 3026, 3036, 3037, 3041, 3044, 3057, 3060, 3065, 3076, 3080, 3090, 3093, 3098, 3108, 3114, 3542
Zero-point energy: 218.1 kcal/mol
Entropy at 298.15 K (vibrations below 60 cm^-1 counted as 60): 432.8 J/(mol K)
Rotational constants (GHz): 1.027, 0.644, 0.508

C1CC[C@@H]2CC[C@H]3CCO[C@@H]3[C@@H]2CC1, C13H22O

Frequencies (harmonic, cm-1): 71, 93, 123, 135, 191, 245, 250, 276, 298, 334, 367, 376, 390, 449, 494, 496, 553, 588, 663, 706, 743, 806, 824, 845, 848, 874, 887, 912, 931, 951, 960, 972, 1007, 1014, 1019, 1035, 1068, 1081, 1099, 1104, 1118, 1120, 1136, 1155, 1181, 1194, 1213, 1219, 1233, 1240, 1254, 1258, 1290, 1296, 1308, 1316, 1327, 1332, 1342, 1346, 1371, 1375, 1377, 1383, 1391, 1396, 1399, 1400, 1407, 1414, 1440, 1485, 1490, 1491, 1493, 1498, 1501, 1503, 1508, 1535, 2931, 2994, 3010, 3011, 3011, 3016, 3018, 3021, 3022, 3025, 3031, 3039, 3048, 3057, 3061, 3065, 3068, 3071, 3076, 3079, 3082, 3114
Zero-point energy: 209.7 kcal/mol
Entropy at 298.15 K (vibrations below 60 cm^-1 counted as 60): 448.9 J/(mol K)
Rotational constants (GHz): 1.264, 0.507, 0.401

C1CC[C@@H]2CC[C@@H]3CNCCC[C@@]23CC1, C14H25N

Frequencies (harmonic, cm-1): 49, 125, 155, 168, 196, 212, 260, 273, 293, 318, 323, 349, 374, 400, 433, 438, 474, 492, 508, 543, 571, 628, 685, 730, 780, 818, 832, 842, 855, 864, 903, 912, 929, 955, 968, 970, 989, 999, 1022, 1043, 1054, 1058, 1074, 1089, 1102, 1116, 1128, 1136, 1143, 1169, 1191, 1209, 1230, 1232, 1241, 1252, 1266, 1272, 1284, 1303, 1307, 1320, 1323, 1337, 1339, 1355, 1364, 1377, 1379, 1385, 1390, 1392, 1396, 1399, 1409, 1418, 1428, 1478, 1484, 1488, 1493, 1494, 1496, 1496, 1508, 1508, 1512, 1514, 1527, 2956, 2961, 2997, 3006, 3008, 3009, 3014, 3019, 3020, 3025, 3028, 3029, 3038, 3041, 3054, 3055, 3058, 3063, 3072, 3073, 3077, 3082, 3092, 3095, 3558
Zero-point energy: 235.8 kcal/mol
Entropy at 298.15 K (vibrations below 60 cm^-1 counted as 60): 461.7 J/(mol K)
Rotational constants (GHz): 0.897, 0.536, 0.421